Computed bond lengths and angles (gas phase, atoms numbered as in the SMILES, hydrogens last)

NN[C@@H]1[C@@H]2C[C@@H](F)CO[C@H]2[C@@H]1C(N)=O:

bond: length (Å)
N1-N2: 1.432
N2-C3: 1.447
C3-C4: 1.548
C4-C5: 1.507
C5-C6: 1.533
C6-F7: 1.396
C6-C8: 1.532
C8-O9: 1.428
O9-C10: 1.405
C10-C11: 1.531
C11-C12: 1.504
C12-N13: 1.355
C12=O14: 1.220
C11-C3: 1.566
C10-C4: 1.510

angle: value (degrees)
N1-N2-C3: 108.7
N2-C3-C4: 112.9
N2-C3-C11: 110.4
C4-C3-C11: 86.0
C3-C4-C5: 132.7
C3-C4-C10: 87.2
C5-C4-C10: 109.5
C4-C5-C6: 103.9
C5-C6-F7: 107.7
C5-C6-C8: 115.8
F7-C6-C8: 108.0
C6-C8-O9: 115.6
C8-O9-C10: 105.2
O9-C10-C11: 125.3

NN[C@@H]1[C@@H]2C[C@H](F)CO[C@@H]2[C@@H]1C(N)=O:

bond: length (Å)
N1-N2: 1.434
N2-C3: 1.433
C3-C4: 1.538
C4-C5: 1.521
C5-C6: 1.520
C6-F7: 1.394
C6-C8: 1.523
C8-O9: 1.419
O9-C10: 1.419
C10-C11: 1.550
C11-C12: 1.516
C12-N13: 1.348
C12=O14: 1.224
C11-C3: 1.580
C10-C4: 1.543

angle: value (degrees)
N1-N2-C3: 109.1
N2-C3-C4: 117.5
N2-C3-C11: 123.3
C4-C3-C11: 89.2
C3-C4-C5: 115.7
C3-C4-C10: 88.2
C5-C4-C10: 108.0
C4-C5-C6: 108.9
C5-C6-F7: 108.6
C5-C6-C8: 111.2
F7-C6-C8: 109.0
C6-C8-O9: 111.7
C8-O9-C10: 109.6
O9-C10-C11: 118.2

NN[C@@H]1[C@@H]2C[C@H](F)CO[C@H]2[C@@H]1C(N)=O:

bond: length (Å)
N1-N2: 1.432
N2-C3: 1.446
C3-C4: 1.550
C4-C5: 1.510
C5-C6: 1.528
C6-F7: 1.391
C6-C8: 1.540
C8-O9: 1.429
O9-C10: 1.406
C10-C11: 1.531
C11-C12: 1.504
C12-N13: 1.355
C12=O14: 1.220
C11-C3: 1.566
C10-C4: 1.510

angle: value (degrees)
N1-N2-C3: 108.7
N2-C3-C4: 113.0
N2-C3-C11: 110.4
C4-C3-C11: 86.0
C3-C4-C5: 133.1
C3-C4-C10: 87.1
C5-C4-C10: 109.9
C4-C5-C6: 102.2
C5-C6-F7: 110.3
C5-C6-C8: 115.0
F7-C6-C8: 105.5
C6-C8-O9: 114.0
C8-O9-C10: 104.9
O9-C10-C11: 125.6

SC/N=C/c1ccc(Cl)cc1:

bond: length (Å)
S1-C2: 1.813
C2-N3: 1.443
N3=C4: 1.273
C4-C5: 1.467
C5:C6: 1.398
C6:C7: 1.385
C7:C8: 1.393
C8-Cl9: 1.729
C8:C10: 1.387
C10:C11: 1.390
C11:C5: 1.393

angle: value (degrees)
S1-C2-N3: 111.5
C2-N3-C4: 116.7
N3-C4-C5: 122.4
C4-C5-C6: 121.3
C4-C5-C11: 119.4
C6-C5-C11: 119.3
C5-C6-C7: 120.4
C6-C7-C8: 119.3
C7-C8-Cl9: 119.3
C7-C8-C10: 121.3
Cl9-C8-C10: 119.4
C8-C10-C11: 118.8
C10-C11-C5: 120.8

SC/N=C\c1ccc(Cl)cc1:

bond: length (Å)
S1-C2: 1.814
C2-N3: 1.447
N3=C4: 1.275
C4-C5: 1.482
C5:C6: 1.397
C6:C7: 1.388
C7:C8: 1.389
C8-Cl9: 1.729
C8:C10: 1.388
C10:C11: 1.389
C11:C5: 1.396

angle: value (degrees)
S1-C2-N3: 111.7
C2-N3-C4: 120.4
N3-C4-C5: 129.9
C4-C5-C6: 118.1
C4-C5-C11: 122.9
C6-C5-C11: 118.9
C5-C6-C7: 121.0
C6-C7-C8: 118.9
C7-C8-Cl9: 119.4
C7-C8-C10: 121.2
Cl9-C8-C10: 119.5
C8-C10-C11: 119.3
C10-C11-C5: 120.6

O=CC(CO)CO:

bond: length (Å)
O1=C2: 1.210
C2-C3: 1.507
C3-C4: 1.529
C4-O5: 1.411
C3-C6: 1.522
C6-O7: 1.423

angle: value (degrees)
O1-C2-C3: 123.8
C2-C3-C4: 109.0
C2-C3-C6: 111.3
C4-C3-C6: 113.1
C3-C4-O5: 112.2
C3-C6-O7: 112.0